## Computed bond lengths and angles (gas phase, atoms numbered as in the SMILES, hydrogens last)

### COc1c[nH]cc1NS(=O)(=O)c1ccon1

bond,length (Å)
C1-O2,1.416
O2-C3,1.355
C3:C4,1.374
C4:N5,1.380
N5:C6,1.359
C6:C7,1.373
C7-N8,1.414
N8-S9,1.637
S9=O10,1.425
S9=O11,1.418
S9-C12,1.766
C12:C13,1.419
C13:C14,1.352
C14:O15,1.345
O15:N16,1.387
C7:C3,1.420
N16:C12,1.308

angle,value (degrees)
C1-O2-C3,113.9
O2-C3-C4,130.7
O2-C3-C7,121.6
C4-C3-C7,107.8
C3-C4-N5,106.6
C4-N5-C6,110.8
N5-C6-C7,107.3
C6-C7-N8,126.6
C6-C7-C3,107.6
N8-C7-C3,125.8
C7-N8-S9,118.5
N8-S9-O10,106.0
N8-S9-O11,108.0
N8-S9-C12,104.7

### CN(C)C[C@H](O)CC1CC1

bond,length (Å)
C1-N2,1.454
N2-C3,1.453
N2-C4,1.459
C4-C5,1.522
C5-O6,1.417
C5-C7,1.520
C7-C8,1.506
C8-C9,1.500
C9-C10,1.505
C10-C8,1.503

angle,value (degrees)
C1-N2-C3,109.9
C1-N2-C4,111.7
C3-N2-C4,110.9
N2-C4-C5,110.5
C4-C5-O6,109.0
C4-C5-C7,113.3
O6-C5-C7,108.4
C5-C7-C8,114.4
C7-C8-C9,118.8
C7-C8-C10,119.9
C9-C8-C10,60.1
C8-C9-C10,60.0
C9-C10-C8,59.8

### CS(=O)(=O)OCc1ccc([N+](=O)[O-])cc1

bond,length (Å)
C1-S2,1.752
S2=O3,1.427
S2=O4,1.424
S2-O5,1.586
O5-C6,1.453
C6-C7,1.498
C7:C8,1.397
C8:C9,1.386
C9:C10,1.388
C10-N11,1.470
N11=O12,1.222
N11-O13,1.222
C10:C14,1.384
C14:C15,1.390
C15:C7,1.391

angle,value (degrees)
C1-S2-O3,110.0
C1-S2-O4,110.3
C1-S2-O5,97.2
O3-S2-O4,118.9
O3-S2-O5,108.9
O4-S2-O5,109.3
S2-O5-C6,114.9
O5-C6-C7,109.2
C6-C7-C8,119.9
C6-C7-C15,120.3
C8-C7-C15,119.9
C7-C8-C9,120.3
C8-C9-C10,118.5
C9-C10-N11,118.8

### Oc1c[nH]c(Cc2ccccc2)n1

bond,length (Å)
O1-C2,1.351
C2:C3,1.366
C3:N4,1.385
N4:C5,1.350
C5-C6,1.497
C6-C7,1.505
C7:C8,1.395
C8:C9,1.390
C9:C10,1.391
C10:C11,1.390
C11:C12,1.392
C5:N13,1.321
N13:C2,1.362
C12:C7,1.394

angle,value (degrees)
O1-C2-C3,127.0
O1-C2-N13,121.2
C3-C2-N13,111.8
C2-C3-N4,103.8
C3-N4-C5,108.1
N4-C5-C6,123.5
N4-C5-N13,111.1
C6-C5-N13,125.3
C5-C6-C7,112.4
C6-C7-C8,120.6
C6-C7-C12,120.6
C8-C7-C12,118.8
C7-C8-C9,120.7
C8-C9-C10,120.1

### O=C(O)CSCC1CC1

bond,length (Å)
O1=C2,1.206
C2-O3,1.345
C2-C4,1.499
C4-S5,1.811
S5-C6,1.812
C6-C7,1.501
C7-C8,1.504
C8-C9,1.502
C9-C7,1.505

angle,value (degrees)
O1-C2-O3,122.8
O1-C2-C4,124.9
O3-C2-C4,112.3
C2-C4-S5,109.8
C4-S5-C6,101.0
S5-C6-C7,114.5
C6-C7-C8,118.3
C6-C7-C9,119.7
C8-C7-C9,59.9
C7-C8-C9,60.1
C8-C9-C7,60.0

### N/C=C/[C@H](O)c1ccc(Cl)cc1

bond,length (Å)
N1-C2,1.388
C2=C3,1.338
C3-C4,1.495
C4-O5,1.426
C4-C6,1.512
C6:C7,1.391
C7:C8,1.393
C8:C9,1.386
C9-Cl10,1.734
C9:C11,1.390
C11:C12,1.387
C12:C6,1.395

angle,value (degrees)
N1-C2-C3,126.1
C2-C3-C4,122.0
C3-C4-O5,111.4
C3-C4-C6,112.1
O5-C4-C6,107.8
C4-C6-C7,122.0
C4-C6-C12,119.0
C7-C6-C12,119.0
C6-C7-C8,120.6
C7-C8-C9,119.4
C8-C9-Cl10,119.6
C8-C9-C11,121.0
Cl10-C9-C11,119.3
C9-C11-C12,118.9